Calculated conformers (gas phase, atoms numbered as in the SMILES, hydrogens last, ±0.004 eV)

C#CC=C=CC(F)(F)F

conformer: shape | ΔE (eV)
1: C4-C5-C6-F7 -1° | 0.000
2: C4-C5-C6-F7 -60° | 0.062

12
C#CC=C=CC(F)(F)F conformer 1, 0.000 eV
C 1.4136 2.2731 -2.0652
C 0.7111 1.9142 -1.1530
C -0.1233 1.5276 -0.0638
C -0.5469 0.2981 0.1118
C -0.9785 -0.9176 0.2971
C -0.2204 -1.9193 1.1095
F 0.9179 -1.4311 1.5929
F -0.9548 -2.3432 2.1463
F 0.0761 -3.0000 0.3780
H 2.0314 2.5779 -2.8732
H -0.4174 2.2885 0.6491
H -1.9088 -1.2681 -0.1294

12
C#CC=C=CC(F)(F)F conformer 2, 0.062 eV
C 3.1809 -0.4715 1.0424
C 2.1718 0.1619 0.8557
C 0.9950 0.9431 0.6652
C 0.0417 0.6141 -0.1749
C -0.9210 0.2990 -0.9958
C -2.0848 -0.5419 -0.5547
F -1.7062 -1.7474 -0.1236
F -2.9303 -0.7257 -1.5730
F -2.7721 0.0288 0.4393
H 4.0642 -1.0382 1.2021
H 0.8889 1.8530 1.2438
H -0.9281 0.6249 -2.0265

CN(C)c1cccc(C(=O)CC(C)(C)C)c1

1: C1-N2-C4-C5 19°; C7-C8-C9-O10 -175°; C8-C9-C11-C12 177°; C9-C11-C12-C13 -179° | 0.000
2: C1-N2-C4-C5 -164°; C7-C8-C9-O10 -174°; C8-C9-C11-C12 97°; C9-C11-C12-C13 64° | 0.006
3: C1-N2-C4-C5 19°; C7-C8-C9-O10 -170°; C8-C9-C11-C12 95°; C9-C11-C12-C13 -179° | 0.006
4: C1-N2-C4-C5 18°; C7-C8-C9-O10 -2°; C8-C9-C11-C12 -178°; C9-C11-C12-C13 -62° | 0.028
5: C1-N2-C4-C5 19°; C7-C8-C9-O10 -9°; C8-C9-C11-C12 -95°; C9-C11-C12-C13 61° | 0.035

C[S@](=O)/C=C/C=C/C=C/CF

1: C1-S2-C4-C5 118°; C4-C5-C6-C7 179°; C6-C7-C8-C9 -180°; C8-C9-C10-F11 0° | 0.000
2: C1-S2-C4-C5 -122°; C4-C5-C6-C7 -179°; C6-C7-C8-C9 180°; C8-C9-C10-F11 0° | 0.069
3: C1-S2-C4-C5 118°; C4-C5-C6-C7 179°; C6-C7-C8-C9 27°; C8-C9-C10-F11 -123° | 0.131
4: C1-S2-C4-C5 118°; C4-C5-C6-C7 180°; C6-C7-C8-C9 -26°; C8-C9-C10-F11 124° | 0.134
5: C1-S2-C4-C5 119°; C4-C5-C6-C7 -20°; C6-C7-C8-C9 -179°; C8-C9-C10-F11 123° | 0.135

C[S@](=O)/C=C/C=C/C=C\CF

1: C1-S2-C4-C5 118°; C4-C5-C6-C7 179°; C6-C7-C8-C9 -178°; C8-C9-C10-F11 -132° | 0.000
2: C1-S2-C4-C5 118°; C4-C5-C6-C7 179°; C6-C7-C8-C9 180°; C8-C9-C10-F11 0° | 0.037
3: C1-S2-C4-C5 -121°; C4-C5-C6-C7 -179°; C6-C7-C8-C9 179°; C8-C9-C10-F11 122° | 0.072
4: C1-S2-C4-C5 120°; C4-C5-C6-C7 -180°; C6-C7-C8-C9 -34°; C8-C9-C10-F11 -146° | 0.102
5: C1-S2-C4-C5 119°; C4-C5-C6-C7 -24°; C6-C7-C8-C9 179°; C8-C9-C10-F11 127° | 0.126

C[S@](=O)/C=C/C=C\C=C\CF

1: C1-S2-C4-C5 118°; C4-C5-C6-C7 179°; C6-C7-C8-C9 178°; C8-C9-C10-F11 -124° | 0.000
2: C1-S2-C4-C5 119°; C4-C5-C6-C7 179°; C6-C7-C8-C9 179°; C8-C9-C10-F11 -1° | 0.015
3: C1-S2-C4-C5 -119°; C4-C5-C6-C7 -178°; C6-C7-C8-C9 179°; C8-C9-C10-F11 0° | 0.076
4: C1-S2-C4-C5 -120°; C4-C5-C6-C7 -178°; C6-C7-C8-C9 178°; C8-C9-C10-F11 -124° | 0.091
5: C1-S2-C4-C5 118°; C4-C5-C6-C7 39°; C6-C7-C8-C9 -174°; C8-C9-C10-F11 -3° | 0.124